Bond lengths and angles of C1OC[C@@H]2CC[C@@H]3CN[C@]32O1, calculated (gas phase, atoms numbered as in the SMILES, hydrogens last)

bond: length (Å)
- C1-O2: 1.396
- O2-C3: 1.420
- C3-C4: 1.517
- C4-C5: 1.577
- C5-C6: 1.576
- C6-C7: 1.515
- C7-C8: 1.551
- C8-N9: 1.513
- N9-C10: 1.471
- C10-O11: 1.440
- O11-C1: 1.401
- C10-C4: 1.521
- C10-C7: 1.500

angle: value (degrees)
- O2-C1-O11: 112.3
- C1-O2-C3: 109.6
- O2-C3-C4: 110.8
- C3-C4-C5: 113.7
- C3-C4-C10: 114.4
- C5-C4-C10: 98.7
- C4-C5-C6: 109.2
- C5-C6-C7: 99.0
- C6-C7-C8: 142.5
- C6-C7-C10: 102.8
- C8-C7-C10: 84.8
- C7-C8-N9: 85.4
- C8-N9-C10: 87.2
- N9-C10-O11: 110.3